## Isomers of C14H15N5O3, computed (gas phase, 298.15 K, ±0.04 eV)

isomer: enthalpy above the lowest of these (eV)
- COc1c(CNc2cocn2)cc(NC(C)=O)c2nc[nH]c12: 0.000
- COC(=O)c1ccccc1[C@H](NC(C)=O)Nc1cncnn1: 0.211
- NC(=O)N[C@H](/C=N/O)c1nccn1C(=O)Cc1ccccc1: 0.435
- C=Cc1cccnc1CCO[C@H](N)c1nncnc1C(=O)O: 1.539
- Cc1ncccc1C(=O)c1nnc(CNCO)cc1/C=N/O: 2.849
- CCOc1cccc(C(=O)O/N=C(/CN)c2cnnnc2)c1: 3.557
- CCOc1[nH]c([N+](=O)[O-])c(Cn2nnc3ccccc32)c1C: 3.641
- C#C[C@H](CCC[C@@H]1CCc2oncc21)OC(=O)c1nn[nH]n1: 4.445